**Bond strengths (computed, gas phase, 298.15 K, some bonds left out, from a machine-learned potential, ±0.6 kcal/mol)**

**CN=C(Cc1ccncc1)OC**

| bond | radicals formed | bond dissociation enthalpy (kcal/mol) |
| --- | --- | --- |
| C-N | [CH3] (methyl radical) + COC(=[N])Cc1ccncc1 | 79.2 |
| C-C | CN=[C]OC + [CH2]c1ccncc1 | 81.8 |
| C-C | [CH2]C(=NC)OC + [c]1ccncc1 | 95.4 |
| C-O | CN=[C]Cc1ccncc1 + C[O] (methoxy radical) | 95.9 |
| C-O | CN=C([O])Cc1ccncc1 + [CH3] (methyl radical) | 71.2 |
| C-H | [CH2]N=C(Cc1ccncc1)OC + [H] (hydrogen atom) | 89.4 |
| C-H | CN=C([CH]c1ccncc1)OC + [H] (hydrogen atom) | 86.0 |
| C-H | CN=C(Cc1[c]cncc1)OC + [H] (hydrogen atom) | 113.3 |
| C-H | CN=C(Cc1c[c]ncc1)OC + [H] (hydrogen atom) | 107.3 |
| C-H | [CH2]OC(Cc1ccncc1)=NC + [H] (hydrogen atom) | 98.9 |

**COC(=O)CC(=NCc1ccc(C)cc1)OC**

| bond | radicals formed | bond dissociation enthalpy (kcal/mol) |
| --- | --- | --- |
| C-O | [CH3] (methyl radical) + COC(CC([O])=O)=NCc1ccc(C)cc1 | 88.7 |
| C-O | C[O] (methoxy radical) + COC(C[C]=O)=NCc1ccc(C)cc1 | 101.0 |
| C-C | CO[C]=O + [CH2]C(=NCc1ccc(C)cc1)OC | 86.9 |
| C-C | [CH2]C(=O)OC + CO[C]=NCc1ccc(C)cc1 | 90.3 |
| C-N | COC(=[N])CC(=O)OC + [CH2]c1ccc(C)cc1 | 69.4 |
| C-C | [CH2]N=C(CC(=O)OC)OC + Cc1cc[c]cc1 | 93.1 |
| C-C | COC(=O)CC(=NCc1cc[c]cc1)OC + [CH3] (methyl radical) | 103.4 |
| C-O | COC(=O)C[C]=NCc1ccc(C)cc1 + C[O] (methoxy radical) | 97.4 |
| C-O | COC(=O)CC([O])=NCc1ccc(C)cc1 + [CH3] (methyl radical) | 72.2 |
| C-H | COC(=O)[CH]C(=NCc1ccc(C)cc1)OC + [H] (hydrogen atom) | 95.7 |
| C-H | COC(=O)CC(=N[CH]c1ccc(C)cc1)OC + [H] (hydrogen atom) | 78.8 |
| C-H | COC(=O)CC(=NCc1[c]cc(C)cc1)OC + [H] (hydrogen atom) | 113.2 |
| C-H | COC(=O)CC(=NCc1c[c]c(C)cc1)OC + [H] (hydrogen atom) | 111.3 |
| C-H | [CH2]c1ccc(CN=C(CC(=O)OC)OC)cc1 + [H] (hydrogen atom) | 89.2 |